Distorted molecules, computed positions (Å) and forces (eV/Å, ±0.009). Atoms in the order of the SMILES, hydrogens last

C=C/C(C)=C\C1CC1:

Energy above the relaxed shape: 0.34 eV

atom  x (Å)  y (Å)  z (Å)  Fx (eV/Å)  Fy (eV/Å)  Fz (eV/Å)
C1    0.65   1.41   -2.39  0.27       -0.02      -0.17
C2    0.10   0.85   -1.30  -0.45      0.70       0.18
C3    0.38   -0.45  -0.77  1.03       -1.68      -0.19
C4    1.38   -1.32  -1.48  0.66       1.80       -2.04
C5    -0.20  -0.99  0.31   -0.90      -0.30      1.27
C6    -1.21  -0.27  1.17   1.10       -0.14      -0.15
C7    -0.80  1.01   1.87   -3.14      1.47       -0.85
C8    -0.97  -0.19  2.65   0.89       -1.67      1.47
H9    1.44   0.87   -2.95  -0.61      0.59       0.22
H10   0.34   2.42   -2.70  0.35       -0.70      0.06
H11   -0.66  1.39   -0.73  0.03       0.18       -0.23
H12   1.11   -1.43  -2.55  -0.17      -0.20      0.52
H13   2.37   -0.83  -1.59  -0.42      -0.17      0.45
H14   1.52   -2.28  -1.07  -0.04      -1.01      0.65
H15   0.05   -2.04  0.61   -0.12      1.06       -0.41
H16   -2.23  -0.36  0.87   -0.36      0.06       -0.07
H17   -1.60  1.79   1.91   0.81       -0.75      0.10
H18   0.13   1.42   1.65   1.78       0.45       -0.24
H19   -0.02  -0.64  3.03   -0.87      0.19       -0.34
H20   -1.80  -0.30  3.34   0.17       0.14       -0.24

Bond to hydrogen, length, relaxed length, force on H away from its neighbour:
C1–H9 1.11 1.08 -0.83
C1–H10 1.10 1.08 -0.76
C2–H11 1.09 1.09 -0.05
C4–H12 1.11 1.10 -0.44
C4–H13 1.11 1.09 -0.49
C4–H14 1.05 1.09 1.17
C5–H15 1.12 1.09 -1.13
C6–H16 1.07 1.09 0.36
C7–H17 1.12 1.08 -1.10
C7–H18 1.04 1.08 1.82
C8–H19 1.12 1.08 -0.93
C8–H20 1.08 1.08 -0.30

N/C=C\[C@H]1C[C@H]1C(=O)O:

Energy above the relaxed shape: 0.58 eV

atom  x (Å)  y (Å)  z (Å)  Fx (eV/Å)  Fy (eV/Å)  Fz (eV/Å)
N1    2.07   0.80   0.52   -0.06      0.00       -0.01
C2    1.03   0.99   1.42   0.04       0.01       -0.01
C3    -0.08  0.25   1.47   -0.04      0.00       0.02
C4    -0.26  -0.96  0.63   -0.05      0.01       0.15
C5    -1.60  -1.32  0.08   -0.03      0.16       0.06
C6    -0.54  -0.85  -0.88  0.65       -1.90      0.00
C7    -0.62  0.40   -1.51  -5.04      6.81       2.73
O8    -1.39  1.37   -1.05  3.08       -4.02      -1.72
O9    0.08   0.63   -2.57  1.53       -0.71      -1.59
H10   2.11   -0.11  0.08   0.02       0.00       0.01
H11   2.98   1.11   0.83   0.02       0.00       0.01
H12   1.14   1.86   2.06   -0.01      -0.01      -0.01
H13   -0.87  0.54   2.14   0.02       -0.01      -0.05
H14   0.38   -1.80  0.86   0.02       0.01       -0.04
H15   -2.39  -0.61  0.25   0.04       0.02       -0.03
H16   -1.88  -2.36  0.03   0.04       0.00       -0.05
H17   -0.05  -1.58  -1.51  0.04       -0.33      0.16
H18   -0.06  1.54   -2.87  -0.28      -0.02      0.37

Bond to hydrogen, length, relaxed length, force on H away from its neighbour:
N1–H10 1.01 1.01 0.00
N1–H11 1.01 1.01 0.02
C2–H12 1.09 1.09 -0.01
C3–H13 1.08 1.08 -0.05
C4–H14 1.08 1.08 0.00
C5–H15 1.08 1.08 -0.02
C5–H16 1.08 1.08 -0.01
C6–H17 1.08 1.08 0.15
O9–H18 0.97 0.97 -0.09